Isomers, calculated (isolated molecules, 298.15 K)

**C13H19N3O3 (±3 kJ/mol)**

| isomer | ΔH relative to the lowest isomer listed (kJ/mol) |
| --- | --- |
| CC(C)(C)c1cc(C(=O)[C@H]2C[C@H](O)CCO2)nnn1 | 186.7 |
| O=C(CCOC1CNC1)[C@H]1CCCNc2ncoc21 | 184.6 |
| CCOc1cccc(NN)c1C(=O)N[C@H]1CCCO1 | 74.3 |
| CCN(C(=O)C1(C(=O)OC)CCCC1)c1cn[nH]c1 | 0.0 |

**C12H18N6O2 (±1.3 kJ/mol)**

| isomer | ΔH relative to the lowest isomer listed (kJ/mol) |
| --- | --- |
| C=Cc1nccc(NC(=O)N[C@H]2C[C@H](OC)NCN2)n1 | 13.4 |
| C=Cc1nccc(NC(=O)N[C@H]2C[C@@H](OC)NCN2)n1 | 0.0 |

**C13H18ClN3O2S2 (±4 kJ/mol)**

| isomer | ΔH relative to the lowest isomer listed (kJ/mol) |
| --- | --- |
| CC(=O)S[C@H]1C[C@H](Cc2csnn2)C[C@H](/C=N\O)[C@H](Cl)C1 | 225.2 |
| NC(=O)[C@]12CCOC[C@@H]1C[C@H](SCc1nsnc1Cl)CC2 | 1.8 |
| CC(=O)N[C@]1(C(=O)N[C@H]2C[C@H](S)[C@H]2C#N)[C@@H](Cl)CS[C@@H]1C | 0.0 |

**C7H8OS (±0.8 kJ/mol)**

| isomer | ΔH relative to the lowest isomer listed (kJ/mol) |
| --- | --- |
| O[C@H]1C[C@H]1c1cccs1 | 0.8 |
| O[C@H]1C[C@@H]1c1cccs1 | 0.0 |

**C9H13ClN4O3 (±1.1 kJ/mol)**

| isomer | ΔH relative to the lowest isomer listed (kJ/mol) |
| --- | --- |
| C[C@H](O[C@@H]1c2nonc2C[C@H]1Cl)[C@H](N)C(N)=O | 13.5 |
| C[C@H](O[C@H]1c2nonc2C[C@@H]1Cl)[C@H](N)C(N)=O | 8.9 |
| C[C@H](O[C@H]1c2nonc2C[C@@H]1Cl)[C@@H](N)C(N)=O | 6.6 |
| C[C@H](O[C@@H]1c2nonc2C[C@H]1Cl)[C@@H](N)C(N)=O | 0.0 |

**C12H14O4S (±3 kJ/mol)**

| isomer | ΔH relative to the lowest isomer listed (kJ/mol) |
| --- | --- |
| COC(=O)COC(=S)Cc1ccc(OC)cc1 | 64.9 |
| COC(=O)c1cccc(/C=C/CS(C)(=O)=O)c1 | 27.1 |
| COc1ccc(COC(=S)CCC(=O)O)cc1 | 8.2 |
| COC(=O)c1cc(C)c([C@H](O)C=O)c(SC)c1 | 4.7 |
| Cc1ccc(/C(O)=C/C(=O)CS(C)(=O)=O)cc1 | 0.0 |

**C8H9BN2O4 (±1 kJ/mol)**

| isomer | ΔH relative to the lowest isomer listed (kJ/mol) |
| --- | --- |
| O=[N+]([O-])c1ccc(C/N=C\B(O)O)cc1 | 28.8 |
| O=[N+]([O-])c1ccc(C/N=C/B(O)O)cc1 | 0.0 |

**C7H12O (±0.8 kJ/mol)**

| isomer | ΔH relative to the lowest isomer listed (kJ/mol) |
| --- | --- |
| CC/C=C\C[C@H]1CO1 | 4.9 |
| CC/C=C/C[C@H]1CO1 | 0.0 |